## Bond lengths and angles of O=[N+]([O-])c1snnc1Cl, computed (isolated molecules, atoms numbered as in the SMILES, hydrogens last)

bond    length (Å)
O1=N2   1.217
N2-O3   1.226
N2-C4   1.440
C4:S5   1.690
S5:N6   1.666
N6:N7   1.292
N7:C8   1.363
C8-Cl9  1.689
C8:C4   1.374

angle      value (degrees)
O1-N2-O3   126.3
O1-N2-C4   118.3
O3-N2-C4   115.4
N2-C4-S5   121.1
N2-C4-C8   130.0
S5-C4-C8   108.9
C4-S5-N6   91.8
S5-N6-N7   113.1
N6-N7-C8   113.2
N7-C8-Cl9  118.8
N7-C8-C4   113.0
Cl9-C8-C4  128.2